Distorted molecules, computed positions (Å), displacements from the relaxed shape (Å), forces (eV/Å, ±0.009) and work on the way back, half of force times distance (eV). Atoms in the order of the SMILES, hydrogens last

NC(=O)/C=C/C(=O)OCS

N1: at (1.535, 1.668, 3.140); moved by (0.002, 0.018, 0.001); force (0.948, -4.053, -0.978); work (0.036)
C2: at (0.705, 1.811, 2.098); moved by (-0.013, -0.010, 0.033); force (-0.449, 1.623, -0.967); work (0.021)
O3: at (0.126, 2.878, 1.877); moved by (0.018, 0.027, 0.021); force (0.168, -0.962, 0.205); work (0.009)
C4: at (0.642, 0.663, 1.181); moved by (0.004, 0.028, 0.015); force (-0.945, -0.999, -1.640); work (0.028)
C5: at (-0.095, 0.660, 0.032); moved by (0.015, -0.015, -0.033); force (0.442, 1.453, 2.038); work (0.041)
C6: at (-0.165, -0.524, -0.830); moved by (0.013, -0.023, 0.000); force (-1.438, 2.274, -0.649); work (0.035)
O7: at (0.391, -1.539, -0.610); moved by (-0.005, 0.009, 0.044); force (0.876, -2.056, -0.085); work (0.013)
O8: at (-0.983, -0.257, -1.904); moved by (-0.014, -0.006, -0.017); force (0.733, -0.237, 0.801); work (0.011)
C9: at (-1.120, -1.337, -2.812); moved by (-0.021, 0.001, -0.005); force (0.548, -0.365, 0.245); work (0.007)
S10: at (-2.248, -2.612, -2.256); moved by (-0.024, 0.015, 0.005); force (0.599, -0.737, 0.783); work (0.011)
H11: at (2.049, 0.771, 3.310); moved by (0.013, -0.027, 0.019); force (-0.944, 1.676, -0.223); work (0.031)
H12: at (1.611, 2.396, 3.746); moved by (-0.024, -0.012, -0.042); force (0.345, 2.157, 1.941); work (0.058)
H13: at (1.169, -0.247, 1.418); moved by (-0.023, 0.018, 0.013); force (0.248, -0.116, 0.171); work (0.003)
H14: at (-0.666, 1.575, -0.151); moved by (0.005, 0.014, 0.043); force (0.125, -0.479, -0.374); work (0.011)
H15: at (-1.519, -0.898, -3.702); moved by (0.007, 0.004, 0.001); force (-0.302, 0.092, -0.462); work (0.001)
H16: at (-0.142, -1.778, -3.017); moved by (-0.021, -0.018, -0.006); force (-0.155, 0.085, 0.042); work (-0.001)
H17: at (-1.358, -3.240, -1.386); moved by (0.000, -0.032, 0.040); force (-0.799, 0.643, -0.848); work (0.027)

Sum of the work: 0.343 eV. Energy above the relaxed shape: 0.343 eV

ClC/C=C/C=C/C=C/c1ccccc1

Cl1: at (-4.066, -5.790, -1.404); moved by (0.059, -0.157, 0.231); force (0.200, 0.341, -0.426); work (0.070)
C2: at (-2.253, -5.444, -1.541); moved by (0.087, -0.031, -0.001); force (-0.460, -0.052, -1.854); work (0.018)
C3: at (-1.898, -4.037, -1.679); moved by (0.077, -0.053, 0.018); force (-0.152, 2.527, 2.215); work (0.053)
C4: at (-1.404, -3.232, -0.552); moved by (-0.021, 0.040, 0.174); force (-5.949, 6.187, -20.028); work (1.556)
C5: at (-1.124, -1.830, -0.996); moved by (-0.130, 0.057, -0.133); force (4.445, -3.083, 11.106); work (1.115)
C6: at (-0.261, -1.310, 0.205); moved by (0.117, -0.119, 0.091); force (-3.657, 5.210, -8.278); work (0.901)
C7: at (-0.010, 0.436, -0.151); moved by (-0.041, 0.250, -0.138); force (5.901, -9.869, 18.139); work (2.606)
C8: at (0.703, 0.893, 0.973); moved by (0.037, 0.041, 0.002); force (-1.150, 2.727, -3.238); work (-0.031)
C9: at (1.201, 2.357, 1.002); moved by (0.069, 0.122, 0.065); force (-2.135, -4.253, -4.199); work (0.470)
C10: at (0.953, 2.895, -0.249); moved by (-0.004, -0.182, -0.079); force (9.198, 8.654, 12.593); work (1.303)
C11: at (1.485, 4.565, -0.197); moved by (0.059, 0.184, -0.048); force (-2.472, -9.435, 0.353); work (0.949)
C12: at (2.072, 4.805, 0.908); moved by (-0.010, -0.073, -0.068); force (4.523, 4.860, 5.444); work (0.385)
C13: at (2.357, 4.006, 2.149); moved by (0.096, -0.050, 0.068); force (0.512, 4.938, -3.123); work (0.205)
C14: at (1.944, 2.818, 2.092); moved by (0.155, 0.069, 0.033); force (-2.655, -3.367, -2.002); work (0.355)
H15: at (-1.993, -5.750, -0.562); moved by (0.033, 0.055, 0.016); force (1.124, -1.203, 0.323); work (0.012)
H16: at (-1.918, -5.919, -2.533); moved by (0.015, 0.112, -0.197); force (-0.363, -0.269, 2.142); work (0.229)
H17: at (-2.184, -3.614, -2.687); moved by (0.027, -0.096, -0.040); force (0.604, 0.037, 1.402); work (0.022)
H18: at (-1.185, -3.669, 0.157); moved by (-0.018, 0.083, -0.067); force (3.946, -6.735, 12.890); work (0.747)
H19: at (-1.349, -1.405, -1.893); moved by (-0.136, -0.006, -0.086); force (-0.412, 1.139, -2.077); work (-0.114)
H20: at (-0.142, -1.706, 1.191); moved by (0.019, -0.019, 0.135); force (0.015, -0.357, 0.132); work (-0.012)
H21: at (-0.263, 0.723, -0.937); moved by (-0.073, 0.048, 0.017); force (-3.775, 4.778, -12.035); work (-0.150)
H22: at (0.926, 0.332, 1.844); moved by (0.060, 0.015, -0.051); force (-0.076, -0.960, 0.386); work (0.019)
H23: at (0.469, 2.827, -0.985); moved by (0.017, 0.114, 0.068); force (-7.019, -2.550, -10.154); work (0.550)
H24: at (1.239, 5.142, -0.954); moved by (-0.044, 0.126, 0.058); force (-0.666, 2.800, -3.273); work (-0.096)
H25: at (2.519, 5.864, 0.964); moved by (0.069, -0.030, -0.022); force (-0.747, -1.327, 0.194); work (0.008)
H26: at (2.784, 4.294, 3.060); moved by (0.016, -0.136, 0.100); force (0.844, 1.458, 0.659); work (0.059)
H27: at (1.919, 2.212, 2.893); moved by (-0.013, 0.100, -0.029); force (0.376, -2.194, 2.710); work (0.151)

Sum of the work: 11.381 eV. Energy above the relaxed shape: 11.777 eV

CCC(=O)O/N=C/c1ccc(C)cc1

C1: at (3.584, 2.996, 3.625); moved by (-0.044, 0.001, 0.071); force (0.492, -0.738, -1.153); work (0.052)
C2: at (2.683, 3.001, 2.341); moved by (-0.079, -0.002, 0.032); force (3.188, -1.074, 0.938); work (0.110)
C3: at (2.058, 1.679, 2.049); moved by (-0.034, 0.006, -0.030); force (-0.259, -2.124, 2.386); work (0.038)
O4: at (2.110, 0.661, 2.748); moved by (-0.081, -0.038, -0.014); force (0.198, 2.169, -1.507); work (0.039)
O5: at (1.335, 1.819, 0.945); moved by (0.001, 0.061, 0.005); force (-1.058, -1.788, -1.207); work (0.058)
N6: at (0.629, 0.493, 0.567); moved by (-0.034, -0.059, -0.074); force (2.980, 1.432, 3.625); work (0.227)
C7: at (0.017, 0.748, -0.459); moved by (0.033, 0.032, -0.030); force (-2.529, -3.016, -1.531); work (0.067)
C8: at (-0.830, -0.347, -0.984); moved by (-0.015, 0.032, -0.011); force (1.146, -0.391, 0.931); work (0.020)
C9: at (-0.816, -1.593, -0.385); moved by (0.056, 0.039, -0.030); force (-1.457, -1.180, 1.448); work (0.086)
C10: at (-1.740, -2.603, -0.851); moved by (-0.098, 0.039, 0.057); force (1.979, 0.447, -0.806); work (0.111)
C11: at (-2.349, -2.473, -2.097); moved by (0.025, -0.036, -0.015); force (-1.062, 1.720, -0.378); work (0.041)
C12: at (-3.259, -3.578, -2.720); moved by (-0.028, -0.047, -0.070); force (2.656, 0.992, 5.242); work (0.244)
C13: at (-2.291, -1.125, -2.671); moved by (0.017, 0.063, 0.022); force (-1.714, -4.924, -0.547); work (0.176)
C14: at (-1.597, -0.173, -2.107); moved by (-0.059, -0.005, 0.039); force (1.881, 5.504, -1.079); work (0.090)
H15: at (4.100, 3.945, 3.776); moved by (0.005, -0.023, 0.083); force (-0.260, 0.089, -0.191); work (0.010)
H16: at (3.053, 2.746, 4.533); moved by (0.018, -0.019, 0.097); force (-0.260, -0.106, -0.003); work (0.001)
H17: at (4.382, 2.238, 3.469); moved by (-0.026, -0.004, -0.009); force (-0.565, 0.389, 0.273); work (-0.005)
H18: at (1.976, 3.741, 2.407); moved by (-0.002, -0.018, 0.038); force (-1.918, 1.613, 0.068); work (0.011)
H19: at (3.315, 3.248, 1.479); moved by (-0.026, 0.008, 0.063); force (-0.127, 0.018, 0.135); work (-0.006)
H20: at (-0.003, 1.644, -0.914); moved by (0.009, -0.027, 0.037); force (0.052, 3.152, -1.567); work (0.071)
H21: at (-0.266, -1.738, 0.589); moved by (0.042, 0.062, 0.038); force (-0.555, 0.063, -1.383); work (0.036)
H22: at (-1.722, -3.576, -0.393); moved by (-0.045, 0.034, 0.032); force (-0.128, -0.125, 0.365); work (-0.007)
H23: at (-4.182, -3.519, -2.228); moved by (0.053, -0.027, -0.003); force (-1.479, 0.057, 0.466); work (0.041)
H24: at (-3.350, -3.507, -3.692); moved by (-0.025, -0.070, 0.038); force (-0.461, 0.534, -4.910); work (0.106)
H25: at (-2.820, -4.515, -2.455); moved by (-0.005, -0.003, -0.031); force (0.208, -0.739, 0.015); work (0.000)
H26: at (-2.785, -0.961, -3.588); moved by (0.076, 0.049, 0.018); force (-0.536, 0.180, -0.863); work (0.024)
H27: at (-1.501, 0.872, -2.659); moved by (-0.005, 0.075, -0.026); force (-0.412, -2.154, 1.233); work (0.096)

Sum of the work: 1.736 eV. Energy above the relaxed shape: 1.730 eV

CN(C)C[C@@H](Cl)C#N

C1: at (0.394, -0.275, -1.876); moved by (0.000, 0.000, 0.000); force (-0.007, -0.042, 0.009); work (0.000)
N2: at (0.301, -0.370, -0.429); moved by (0.000, 0.000, 0.000); force (0.000, -0.134, -0.060); work (0.000)
C3: at (1.620, -0.547, 0.154); moved by (0.000, 0.000, 0.000); force (-0.017, 0.043, 0.011); work (0.000)
C4: at (-0.381, 0.776, 0.133); moved by (0.000, 0.000, 0.000); force (-2.085, -2.462, -0.563); work (0.000)
C5: at (-1.057, 0.390, 1.446); moved by (0.000, 0.000, 0.000); force (-0.055, -0.053, 0.002); work (0.000)
Cl6: at (-1.744, 1.845, 2.222); moved by (0.000, 0.000, 0.000); force (0.010, 0.006, -0.005); work (0.000)
C7: at (-2.120, -0.588, 1.227); moved by (0.000, 0.000, 0.000); force (-0.085, -0.090, -0.003); work (0.000)
N8: at (-2.967, -1.354, 1.043); moved by (0.000, 0.000, 0.000); force (0.069, 0.066, 0.014); work (0.000)
H9: at (0.877, -1.172, -2.262); moved by (0.000, 0.000, 0.000); force (-0.006, 0.017, 0.004); work (0.000)
H10: at (0.977, 0.598, -2.204); moved by (0.000, 0.000, 0.000); force (0.007, 0.011, -0.014); work (0.000)
H11: at (-0.604, -0.213, -2.305); moved by (0.000, 0.000, 0.000); force (0.006, 0.005, 0.003); work (0.000)
H12: at (1.551, -0.641, 1.236); moved by (0.000, 0.000, 0.000); force (0.001, 0.001, -0.002); work (0.000)
H13: at (2.065, -1.461, -0.231); moved by (0.000, 0.000, 0.000); force (0.012, -0.009, -0.010); work (0.000)
H14: at (2.290, 0.295, -0.077); moved by (0.000, 0.000, 0.000); force (0.021, -0.005, 0.002); work (0.000)
H15: at (0.238, 1.555, 0.313); moved by (-0.054, -0.069, -0.015); force (2.177, 2.694, 0.633); work (0.156)
H16: at (-1.154, 1.116, -0.555); moved by (0.000, 0.000, 0.000); force (-0.043, -0.055, -0.008); work (0.000)
H17: at (-0.339, -0.023, 2.150); moved by (0.000, 0.000, 0.000); force (-0.002, 0.006, -0.012); work (0.000)

Sum of the work: 0.156 eV. Energy above the relaxed shape: 0.142 eV

CC(=O)CO[SiH2]C=O

C1: at (1.466, -1.137, -1.615); moved by (0.066, -0.004, 0.039); force (2.152, 3.097, -7.221); work (0.076)
C2: at (0.645, -0.056, -1.115); moved by (0.076, 0.064, -0.188); force (0.028, 1.741, 5.816); work (0.490)
O3: at (-0.539, 0.145, -1.231); moved by (0.014, -0.039, 0.039); force (-1.078, -0.202, -1.365); work (0.030)
C4: at (1.144, 0.674, 0.374); moved by (-0.022, 0.174, 0.063); force (10.200, -9.738, -6.469); work (1.163)
O5: at (0.342, 1.313, 0.962); moved by (0.052, -0.060, 0.004); force (-9.170, 6.496, 4.288); work (0.425)
Si6: at (-1.369, 1.121, 0.965); moved by (-0.023, -0.190, -0.045); force (1.887, 8.396, 0.370); work (0.828)
C7: at (-1.879, -0.481, 1.306); moved by (0.052, 0.014, 0.096); force (-3.108, -3.960, -0.487); work (0.132)
O8: at (-1.131, -1.422, 1.406); moved by (0.000, -0.009, 0.144); force (1.143, -0.740, 0.439); work (-0.035)
H9: at (1.070, -1.231, -2.894); moved by (-0.008, -0.030, -0.205); force (1.438, -0.233, 3.840); work (0.396)
H10: at (1.246, -1.950, -1.090); moved by (0.007, 0.148, 0.082); force (-1.109, -3.611, 1.908); work (0.193)
H11: at (2.628, -0.977, -1.578); moved by (0.167, -0.077, 0.017); force (-2.383, 0.024, -0.089); work (0.201)
H12: at (2.151, 1.142, -0.019); moved by (0.088, 0.089, -0.039); force (-1.485, -0.308, 1.442); work (0.107)
H13: at (1.379, -0.378, 1.077); moved by (-0.094, -0.070, 0.098); force (0.301, 2.145, -2.200); work (0.197)
H14: at (-2.203, 2.221, 0.088); moved by (-0.119, 0.217, 0.142); force (0.918, -2.005, 0.533); work (0.234)
H15: at (-1.524, 2.050, 2.310); moved by (0.157, 0.077, 0.022); force (-0.099, -1.545, -1.210); work (0.081)
H16: at (-2.981, -0.738, 1.263); moved by (0.031, -0.009, -0.057); force (0.365, 0.440, 0.406); work (0.008)

Sum of the work: 4.525 eV. Energy above the relaxed shape: 4.656 eV

F/C=C/OCC(F)(F)F

F1: at (-2.695, -0.984, -1.981); moved by (0.000, -0.110, 0.099); force (-2.461, 0.259, -2.927); work (0.159)
C2: at (-1.656, -0.432, -1.437); moved by (-0.038, 0.005, -0.035); force (-3.552, -3.549, 0.565); work (-0.049)
C3: at (-1.362, -1.088, -0.415); moved by (-0.009, -0.120, -0.203); force (0.750, -2.996, 9.083); work (0.746)
O4: at (-0.352, -0.668, 0.528); moved by (-0.038, -0.026, -0.072); force (-3.692, -4.305, 0.033); work (-0.125)
C5: at (0.354, 0.315, 0.134); moved by (-0.177, -0.050, 0.019); force (6.084, 5.207, -0.087); work (0.669)
C6: at (1.549, 0.666, 1.064); moved by (-0.062, 0.082, -0.083); force (1.490, -3.475, 3.106); work (0.318)
F7: at (2.459, 1.577, 0.497); moved by (0.018, 0.038, -0.216); force (-2.457, -1.880, 1.725); work (0.244)
F8: at (1.225, 0.886, 2.384); moved by (0.115, -0.090, 0.068); force (0.361, 1.544, -2.026); work (0.118)
F9: at (2.247, -0.602, 1.292); moved by (-0.081, -0.085, -0.065); force (-0.578, 2.547, -1.478); work (0.037)
H10: at (-1.074, 0.197, -1.820); moved by (-0.008, -0.130, 0.102); force (3.742, 5.439, -4.011); work (0.573)
H11: at (-2.154, -1.840, 0.105); moved by (-0.172, -0.107, -0.109); force (2.515, 1.735, -1.495); work (0.228)
H12: at (1.123, 0.239, -0.617); moved by (0.113, 0.168, 0.206); force (-0.641, -1.239, -2.180); work (0.365)
H13: at (-0.028, 1.299, -0.013); moved by (-0.023, -0.007, 0.011); force (-1.560, 0.713, -0.308); work (-0.014)

Sum of the work: 3.268 eV. Energy above the relaxed shape: 3.273 eV